Computed reaction enthalpies from bond strengths (isolated molecules, 298.15 K, bond dissociation enthalpies in kJ/mol, machine-learned potential, ±2 kJ/mol)

NCC(O)Cc1ccccc1 + chloromethane (CCl) → CC(O)CN + chloromethylbenzene (ClCc1ccccc1); broken C-C in NCC(O)Cc1ccccc1 309.9, C-Cl in chloromethane (CCl) 349.7; formed C-C in CC(O)CN 361.2, C-Cl in chloromethylbenzene (ClCc1ccccc1) 299.6; ΔH 659.6 - 660.8 = -1.2 kJ/mol